# Geometry of CC(=O)N/C=N\CC=O, C5H8N2O2, computed (isolated molecules, Å, at the energy minimum)

17
CC(=O)N/C=N\CC=O
H -2.78 1.20 -0.60
H -2.17 2.78 -1.11
H -0.38 -0.21 -0.42
C 1.01 -1.97 0.70
H 1.47 -2.84 1.16
O 0.68 -1.52 -1.63
H -0.08 -2.08 0.74
H 1.12 1.21 1.70
H 2.49 -2.10 -0.97
O -0.62 2.64 0.90
C -0.86 1.71 0.17
C 0.84 0.31 1.17
C 1.43 -1.88 -0.75
N 1.48 -0.77 1.40
N -0.21 0.49 0.29
H -1.52 1.28 -1.83
C -1.89 1.75 -0.92

Rotational constants (GHz): 2.905, 1.031, 0.806